**Conformers, calculated (isolated molecules, atoms numbered as in the SMILES, hydrogens last, ±0.1 kcal/mol)**

**COC(=O)c1ccc2cccc(N)c2c1**

conformer  shape                                                     energy above the lowest (kcal/mol)
1          C1-O2-C3-O4 0°; O2-C3-C5-C6 0°; C11-C12-N13-H24 18°       0.00
2          C1-O2-C3-O4 0°; O2-C3-C5-C6 -178°; C11-C12-N13-H24 -145°  0.09

**COC(=O)c1ccc2cccc(S(C)(=O)=O)c2c1**

conformer  shape                                                    energy above the lowest (kcal/mol)
1          C1-O2-C3-O4 1°; O2-C3-C5-C6 -177°; C11-C12-S13-C14 108°  0.00
2          C1-O2-C3-O4 0°; O2-C3-C5-C6 -8°; C11-C12-S13-C14 -110°   0.55